# Proton affinities, computed (isolated molecules, 298.15 K, from a machine-learned potential, ±0.02 eV)

## O=C(O)CNF

| ion formed | atom | proton affinity (eV) |
| --- | --- | --- |
| O=C(O)C[NH2+]F | N | 8.406 |
| OC(=[OH+])CNF | O | 8.235 |
| O=C([OH2+])CNF | O | 7.393 |

## O=C(O)CNOC(F)(F)F

| ion formed | atom | proton affinity (eV) |
| --- | --- | --- |
| O=C(O)C[NH2+]OC(F)(F)F | N | 8.385 |
| OC(=[OH+])CNOC(F)(F)F | O | 8.229 |
| O=C([OH2+])CNOC(F)(F)F | O | 7.387 |

## O=C(O)CNS

| ion formed | atom | proton affinity (eV) |
| --- | --- | --- |
| O=C(O)C[NH2+]S | N | 8.859 |
| OC(=[OH+])CNS | O | 8.443 |
| O=C(O)CN[SH2+] | S | 8.205 |

## O=C(O)CN[N+](=O)[O-]

| ion formed | atom | proton affinity (eV) |
| --- | --- | --- |
| O=[N+]([O-])NCC(O)=[OH+] | O | 8.172 |
| O=C(O)C[NH2+][N+](=O)[O-] | N | 8.035 |

## O=C(O)CNc1ccc(Cl)cc1

| ion formed | atom | proton affinity (eV) |
| --- | --- | --- |
| O=C(O)C[NH2+]c1ccc(Cl)cc1 | N | 9.238 |

## O=C(O)CNc1ccc(F)cc1

| ion formed | atom | proton affinity (eV) |
| --- | --- | --- |
| O=C(O)C[NH2+]c1ccc(F)cc1 | N | 9.284 |